# Vibrations (computed, gas phase, harmonic)

## CCOc1c(CB(O)O)n[nH]c1OC, C7H13BN2O4

Vibrational wavenumbers, cm⁻¹: 10, 40, 49, 62, 83, 121, 144, 158, 215, 232, 243, 271, 296, 310, 335, 376, 397, 448, 481, 490, 584, 596, 662, 675, 714, 750, 775, 794, 816, 825, 879, 904, 1020, 1036, 1070, 1104, 1121, 1154, 1177, 1182, 1190, 1198, 1211, 1229, 1290, 1317, 1333, 1396, 1400, 1418, 1422, 1445, 1463, 1482, 1493, 1505, 1510, 1519, 1520, 1526, 1572, 1668, 3021, 3027, 3039, 3041, 3071, 3091, 3107, 3122, 3133, 3172, 3622, 3704, 3855
Zero-point energy: 572 kJ/mol
Entropy at 298.15 K (vibrations below 60 cm^-1 counted as 60): 517.4 J/(mol K)
Rotational constants (GHz): 0.984, 0.434, 0.319

## COC(=O)c1cscc1C(=O)OC, C8H8O4S

Vibrational wavenumbers, cm⁻¹: 28, 55, 81, 110, 128, 140, 154, 167, 210, 242, 294, 316, 346, 370, 418, 464, 564, 632, 683, 734, 764, 788, 819, 836, 846, 884, 892, 965, 1014, 1091, 1153, 1185, 1186, 1189, 1223, 1225, 1284, 1307, 1438, 1468, 1477, 1496, 1496, 1504, 1506, 1509, 1571, 1784, 1787, 3066, 3066, 3148, 3150, 3181, 3181, 3256, 3262
Zero-point energy: 402 kJ/mol
Entropy at 298.15 K (vibrations below 60 cm^-1 counted as 60): 479.1 J/(mol K)
Rotational constants (GHz): 0.732, 0.714, 0.384